Heats of reaction, calculated (isolated molecules, 298.15 K, machine-learned potential, ±0.03 eV)

reaction,type,reaction enthalpy (eV)
CNC(=O)c1cccc(N(C)C)c1 + ClCl ⇌ CN(C)c1cccc(C(=O)NCCl)c1 + Cl,chlorination of a saturated carbon,-1.290
CNC(=O)c1cccc(N(C)C)c1 + C ⇌ CNC=O + Cc1cccc(N(C)C)c1,exchange of groups with methane,0.403
CNC(=O)c1cccc(N(C)C)c1 + ClCl ⇌ CNC(=O)c1cc(N(C)C)ccc1Cl + Cl,chlorination of the aromatic ring,-1.183
CNC(=O)c1cccc(N(C)C)c1 + O[N+](=O)[O-] ⇌ CNC(=O)c1cccc(N(C)C)c1[N+](=O)[O-] + O,nitration of the aromatic ring with nitric acid,-0.978
CNC(=O)c1cccc(N(C)C)c1 + O ⇌ CN + CN(C)c1cccc(C(=O)O)c1,hydrolysis of the C(=O)-N bond,0.250
CNC(=O)c1cccc(N(C)C)c1 + ClCl ⇌ CNC(=O)c1cc(Cl)cc(N(C)C)c1 + Cl,chlorination of the aromatic ring,-1.293
CNC(=O)c1cccc(N(C)C)c1 + O[N+](=O)[O-] ⇌ CNC(=O)c1cc(N(C)C)ccc1[N+](=O)[O-] + O,nitration of the aromatic ring with nitric acid,-1.181
CNC(=O)c1cccc(N(C)C)c1 + ClCl ⇌ CNC(=O)c1cccc(N(C)CCl)c1 + Cl,chlorination of a saturated carbon,-1.435
COC1CCNC1P(C)CC(F)(F)F + ClCl ⇌ COC1CC(Cl)NC1P(C)CC(F)(F)F + Cl,chlorination of a saturated carbon,-1.472
COC1CCNC1P(C)CC(F)(F)F + C ⇌ CC(F)(F)F + COC1CCNC1P(C)C,exchange of groups with methane,0.028
COC1CCNC1P(C)CC(F)(F)F + C ⇌ CCP(C)C1NCCC1OC + FC(F)F,exchange of groups with methane,0.436
COC1CCNC1P(C)CC(F)(F)F + ClCl ⇌ COC1C(Cl)CNC1P(C)CC(F)(F)F + Cl,chlorination of a saturated carbon,-1.285
N#CC1NC(N)CC1C#CCN + [H][H] ⇌ N#CC1NC(N)CC1C=CCN,hydrogenation of the C#C bond to C=C,-1.731
N#CC1NC(N)CC1C#CCN + ClCl ⇌ N#CC1NC(N)CC1(Cl)C#CCN + Cl,chlorination of a saturated carbon,-1.138
N#CC1NC(N)CC1C#CCN + C ⇌ CC#CC1CC(N)NC1C#N + CN,exchange of groups with methane,0.143
N#CC1NC(N)CC1C#CCN + C ⇌ C#N + CC1NC(N)CC1C#CCN,exchange of groups with methane,0.292
N#CC1NC(N)CC1C#CCN + O ⇌ NCC#CC1CC(N)NC1C(N)=O,addition of water to the C≡N bond,-0.889
N#CC1NC(N)CC1C#CCN + ClCl ⇌ N#CC1NC(N)CC1C#CC(N)Cl + Cl,chlorination of a saturated carbon,-1.330